Conformers (calculated, isolated molecules, atoms numbered as in the SMILES, hydrogens last, ±0.1 kcal/mol):

C[C@H]1[C@H]([C@H](C)c2cnn[nH]2)NCN[C@@]1(C)C#Cc1nccs1

conformer,shape,energy above the lowest (kcal/mol)
1,C2-C3-C4-C5 -67°; C3-C4-C6-C7 -139°; C1 on C2 equatorial; C4 on C3 equatorial; C15 on C14 equatorial; C16 on C14 axial; hydrogen bond N10-H···N11 2.18 Å,0.00
2,C2-C3-C4-C5 -54°; C3-C4-C6-C7 -82°; C1 on C2 equatorial; C4 on C3 equatorial; C15 on C14 equatorial; C16 on C14 axial,4.25
3,C2-C3-C4-C5 -53°; C3-C4-C6-C7 -86°; C1 on C2 equatorial; C4 on C3 equatorial; C15 on C14 equatorial; C16 on C14 axial,4.40
4,C2-C3-C4-C5 -68°; C3-C4-C6-C7 41°; C1 on C2 equatorial; C4 on C3 equatorial; C15 on C14 equatorial; C16 on C14 axial,4.50
5,C2-C3-C4-C5 75°; C3-C4-C6-C7 94°; C1 on C2 equatorial; C4 on C3 equatorial; C15 on C14 equatorial; C16 on C14 axial,5.28

Cc1ccc(/C=C/C=C/C=C/OC(F)(F)F)cc1

conformer,shape,energy above the lowest (kcal/mol)
1,C4-C5-C6-C7 -174°; C6-C7-C8-C9 -179°; C8-C9-C10-C11 -180°; C10-C11-O12-C13 -165°; C11-O12-C13-F14 180°,0.00
2,C4-C5-C6-C7 4°; C6-C7-C8-C9 -179°; C8-C9-C10-C11 180°; C10-C11-O12-C13 1°; C11-O12-C13-F14 179°,1.20
3,C4-C5-C6-C7 -175°; C6-C7-C8-C9 180°; C8-C9-C10-C11 -33°; C10-C11-O12-C13 165°; C11-O12-C13-F14 -59°,2.91
4,C4-C5-C6-C7 -172°; C6-C7-C8-C9 -17°; C8-C9-C10-C11 -179°; C10-C11-O12-C13 174°; C11-O12-C13-F14 59°,3.44
5,C4-C5-C6-C7 -6°; C6-C7-C8-C9 178°; C8-C9-C10-C11 -38°; C10-C11-O12-C13 -8°; C11-O12-C13-F14 -57°,4.39

Cc1ccc(/C=C/C=C/C=C\OC(F)(F)F)cc1

conformer,shape,energy above the lowest (kcal/mol)
1,C4-C5-C6-C7 -173°; C6-C7-C8-C9 180°; C8-C9-C10-C11 179°; C10-C11-O12-C13 -179°; C11-O12-C13-F14 179°,0.00
2,C4-C5-C6-C7 -176°; C6-C7-C8-C9 179°; C8-C9-C10-C11 180°; C10-C11-O12-C13 -171°; C11-O12-C13-F14 -61°,0.00
3,C4-C5-C6-C7 175°; C6-C7-C8-C9 -180°; C8-C9-C10-C11 -180°; C10-C11-O12-C13 -178°; C11-O12-C13-F14 -179°,0.03
4,C4-C5-C6-C7 -166°; C6-C7-C8-C9 26°; C8-C9-C10-C11 -180°; C10-C11-O12-C13 -177°; C11-O12-C13-F14 -60°,3.35
5,C4-C5-C6-C7 168°; C6-C7-C8-C9 -26°; C8-C9-C10-C11 -179°; C10-C11-O12-C13 -167°; C11-O12-C13-F14 61°,3.40

Cc1ccc(/C=C/C=C\C=C\OC(F)(F)F)cc1

conformer,shape,energy above the lowest (kcal/mol)
1,C4-C5-C6-C7 4°; C6-C7-C8-C9 -179°; C8-C9-C10-C11 180°; C10-C11-O12-C13 -177°; C11-O12-C13-F14 180°,0.00
2,C4-C5-C6-C7 -3°; C6-C7-C8-C9 180°; C8-C9-C10-C11 179°; C10-C11-O12-C13 0°; C11-O12-C13-F14 180°,1.14
3,C4-C5-C6-C7 4°; C6-C7-C8-C9 174°; C8-C9-C10-C11 -41°; C10-C11-O12-C13 -177°; C11-O12-C13-F14 -61°,2.61
4,C4-C5-C6-C7 168°; C6-C7-C8-C9 -40°; C8-C9-C10-C11 175°; C10-C11-O12-C13 177°; C11-O12-C13-F14 -60°,3.26

CC(C)(C)N[C@H](C(=O)O)c1ccncc1

conformer,shape,energy above the lowest (kcal/mol)
1,C1-C2-N5-C6 177°; C2-N5-C6-C7 -101°; N5-C6-C7-O8 164°; C6-C7-O9-H27 6°; N5-C6-C10-C11 -104°; hydrogen bond O9-H···N5 1.89 Å,0.00
2,C1-C2-N5-C6 -177°; C2-N5-C6-C7 -140°; N5-C6-C7-O8 0°; C6-C7-O9-H27 179°; N5-C6-C10-C11 33°; hydrogen bond N5-H···O8 2.16 Å,0.33
3,C1-C2-N5-C6 171°; C2-N5-C6-C7 -90°; N5-C6-C7-O8 -27°; C6-C7-O9-H27 177°; N5-C6-C10-C11 -169°,0.55
4,C1-C2-N5-C6 168°; C2-N5-C6-C7 -178°; N5-C6-C7-O8 -36°; C6-C7-O9-H27 176°; N5-C6-C10-C11 -122°,2.11

CC(=O)[C@H]1C=C1C(C)(C)C

conformer,shape,energy above the lowest (kcal/mol)
1,C1-C2-C4-C5 154°; C5-C6-C7-C8 -1°,0.00
2,C1-C2-C4-C5 -22°; C5-C6-C7-C8 6°,0.02